Electron affinities of radicals (computed, gas phase, 298.15 K, machine-learned potential, ±0.5 kcal/mol):

radical,anion,electron affinity (kcal/mol)
[CH2]C(=O)c1ncco1,[CH2-]C(=O)c1ncco1,50.4
CC(C)c1coc([NH])n1,CC(C)c1coc([NH-])n1,44.5
CC(C)c1coc([O])n1,CC(C)c1coc([O-])n1,56.4
CC(C)c1coc([S])n1,CC(C)c1coc([S-])n1,61.9